Reaction enthalpies from bond strengths (computed, gas phase, 298.15 K, bond dissociation enthalpies in kJ/mol, from a machine-learned potential, ±1.8 kJ/mol)

CC(O)=CF + chloromethane, CCl -> ethane, CC + OC(Cl)=CF; broken C-C in CC(O)=CF 448.1, C-Cl in chloromethane, CCl 349.7; formed C-C in ethane, CC 376.5, C-Cl in OC(Cl)=CF 395.7; ΔH 797.8 - 772.2 = 25.6 kJ/mol